Conformers of C#CC/C=C\[C@@H](O)C(N)=O, calculated (isolated molecules, atoms numbered as in the SMILES, hydrogens last, ±0.004 eV)

conformer: shape | relative energy (eV)
1: C2-C3-C4-C5 92°; C4-C5-C6-O7 133°; C5-C6-O7-H17 122°; C5-C6-C8-N9 61°; C6-C8-N9-H18 -4°; hydrogen bond O7-H···O10 1.94 Å | 0.000
2: C2-C3-C4-C5 -131°; C4-C5-C6-O7 133°; C5-C6-O7-H17 136°; C5-C6-C8-N9 48°; C6-C8-N9-H18 -176°; hydrogen bond O7-H···O10 1.98 Å | 0.106
3: C2-C3-C4-C5 -117°; C4-C5-C6-O7 -67°; C5-C6-O7-H17 149°; C5-C6-C8-N9 39°; C6-C8-N9-H18 -24°; hydrogen bond O7-H···O10 2.01 Å | 0.115